## Computed bond strengths (gas phase, 298.15 K, ±0.4 kcal/mol)

### C1CC2CNC2C1

| bond | radicals formed | bond dissociation enthalpy (kcal/mol) |
| --- | --- | --- |
| C-H | [CH]1NC2CCCC12 + [H] | 93.4 |
| N-H | C1CC2C[N]C2C1 + [H] | 93.9 |
| C-H | [CH]1CCC2NCC12 + [H] | 97.7 |
| C-H | [CH]1CCC2CNC12 + [H] | 98.4 |
| C-H | C1C[C]2NCC2C1 + [H] | 98.5 |
| C-H | [CH]1CC2CNC2C1 + [H] | 99.4 |
| C-H | C1C[C]2CNC2C1 + [H] | 103.1 |

### C1CC2CNC2CCN1

| bond | radicals formed | bond dissociation enthalpy (kcal/mol) |
| --- | --- | --- |
| C-H | [CH]1CC2CNC2CCN1 + [H] | 91.1 |
| C-H | C1C[C]2NCC2CCN1 + [H] | 91.5 |
| C-H | [CH]1CC2NCC2CCN1 + [H] | 91.7 |
| C-H | [CH]1NC2CCNCCC12 + [H] | 93.5 |
| N-H | C1CC2C[N]C2CCN1 + [H] | 93.7 |
| N-H | C1CC2CNC2CC[N]1 + [H] | 94.4 |
| C-H | C1C[C]2CNC2CCN1 + [H] | 96.8 |
| C-H | [CH]1CNCCC2CNC12 + [H] | 97.6 |
| C-H | [CH]1CNCCC2NCC12 + [H] | 98.0 |

### C1CC2CNC2N1

| bond | radicals formed | bond dissociation enthalpy (kcal/mol) |
| --- | --- | --- |
| C-H | [CH]1CC2CNC2N1 + [H] | 92.5 |
| C-H | [CH]1NC2NCCC12 + [H] | 93.5 |
| N-H | C1CC2C[N]C2N1 + [H] | 95.3 |
| N-H | C1CC2CNC2[N]1 + [H] | 95.7 |
| C-H | [CH]1CNC2NCC12 + [H] | 98.3 |
| C-H | C1CC2CN[C]2N1 + [H] | 98.8 |
| C-H | C1C[C]2CNC2N1 + [H] | 103.5 |